Computed bond dissociation enthalpies (isolated molecules, 298.15 K, some bonds left out, ±2 kJ/mol)

C#Cc1nc([N+](=O)[O-])nn1C(F)F:

bond: radicals formed | bond dissociation enthalpy (kJ/mol)
C-N: C#CC1=NC([N+](=O)[O-])=N[N]1 + F[CH]F | 401.6
C-H: C#Cc1nc([N+](=O)[O-])nn1[C](F)F + [H] (hydrogen atom) | 442.0
C-F: C#Cc1nc([N+](=O)[O-])nn1[CH]F + [F] (fluorine atom) | 493.9
C-H: [C]#Cc1nc([N+](=O)[O-])nn1C(F)F + [H] (hydrogen atom) | 564.9
C-C: [C]#C + O=[N+]([O-])c1n[c]n(C(F)F)n1 | 603.0

C#Cc1nc2c(n1CO)CCOCC2:

C-N: C#CC1=NC2=C(CCOCC2)[N]1 + [CH2]O | 308.2
C-H: C#Cc1nc2c(n1CO)[CH]COCC2 + [H] (hydrogen atom) | 359.1
C-H: C#Cc1nc2c(n1CO)CCOC[CH]2 + [H] (hydrogen atom) | 373.2
C-O: C#Cc1nc2c(n1[CH2])CCOCC2 + [OH] (hydroxyl radical) | 381.8
C-H: C#Cc1nc2c(n1CO)CCO[CH]C2 + [H] (hydrogen atom) | 404.0
C-H: C#Cc1nc2c(n1[CH]O)CCOCC2 + [H] (hydrogen atom) | 404.8
C-H: C#Cc1nc2c(n1CO)C[CH]OCC2 + [H] (hydrogen atom) | 404.9
O-H: C#Cc1nc2c(n1C[O])CCOCC2 + [H] (hydrogen atom) | 448.3
C-H: [C]#Cc1nc2c(n1CO)CCOCC2 + [H] (hydrogen atom) | 506.4
C-C: [C]#C + OCn1[c]nc2c1CCOCC2 | 601.2

C#Cc1nc2ccc(OC)cc2cc1N:

C-O: C#Cc1nc2ccc([O])cc2cc1N + [CH3] (methyl radical) | 266.6
N-H: C#Cc1nc2ccc(OC)cc2cc1[NH] + [H] (hydrogen atom) | 380.6
C-H: C#Cc1nc2ccc(O[CH2])cc2cc1N + [H] (hydrogen atom) | 409.7
C-O: C#Cc1nc2cc[c]cc2cc1N + C[O] (methoxy radical) | 430.8
C-N: C#Cc1[c]cc2cc(OC)ccc2n1 + [NH2] (amino radical) | 447.3
C-H: C#Cc1nc2ccc(OC)[c]c2cc1N + [H] (hydrogen atom) | 473.4
C-H: C#Cc1nc2ccc(OC)cc2[c]c1N + [H] (hydrogen atom) | 474.9
C-H: C#Cc1nc2c[c]c(OC)cc2cc1N + [H] (hydrogen atom) | 476.5
C-H: C#Cc1nc2[c]cc(OC)cc2cc1N + [H] (hydrogen atom) | 480.8
C-H: [C]#Cc1nc2ccc(OC)cc2cc1N + [H] (hydrogen atom) | 534.4
C-C: [C]#C + COc1ccc2n[c]c(N)cc2c1 | 557.8

C#Cc1nc[nH]c1OC:

C-O: C#Cc1nc[nH]c1[O] + [CH3] (methyl radical) | 198.4
N-H: C#CC1=C(OC)[N]C=N1 + [H] (hydrogen atom) | 336.4
C-H: C#Cc1nc[nH]c1O[CH2] + [H] (hydrogen atom) | 414.4
C-O: C#Cc1[c][nH]cn1 + C[O] (methoxy radical) | 450.4
C-H: C#Cc1n[c][nH]c1OC + [H] (hydrogen atom) | 485.8
C-H: [C]#Cc1nc[nH]c1OC + [H] (hydrogen atom) | 510.0
C-C: [C]#C + COc1[c]nc[nH]1 | 605.7

C#Cc1ncc(C(=O)O)c2[nH]c(C#N)nc12:

N-H: C#Cc1ncc(C(=O)O)c2c1N=C(C#N)[N]2 + [H] (hydrogen atom) | 453.1
C-H: C#Cc1n[c]c(C(=O)O)c2[nH]c(C#N)nc12 + [H] (hydrogen atom) | 455.5
C-C: C#Cc1nc[c]c2[nH]c(C#N)nc12 + O=[C]O | 467.4
C-O: C#Cc1ncc([C]=O)c2[nH]c(C#N)nc12 + [OH] (hydroxyl radical) | 467.5
O-H: C#Cc1ncc(C([O])=O)c2[nH]c(C#N)nc12 + [H] (hydrogen atom) | 474.0
C-C: C#Cc1ncc(C(=O)O)c2[nH][c]nc12 + [C]#N | 551.3
C-C: [C]#C + N#Cc1nc2[c]ncc(C(=O)O)c2[nH]1 | 558.1
C-H: [C]#Cc1ncc(C(=O)O)c2[nH]c(C#N)nc12 + [H] (hydrogen atom) | 560.8

C#Cc1ncc(N(C)CC#N)nc1C:

C-N: C#Cc1ncc([N]C)nc1C + [CH2]C#N | 270.4
C-N: C#Cc1ncc([N]CC#N)nc1C + [CH3] (methyl radical) | 307.7
C-H: C#Cc1ncc(N(C)[CH]C#N)nc1C + [H] (hydrogen atom) | 342.6
C-H: C#Cc1ncc(N(C)CC#N)nc1[CH2] + [H] (hydrogen atom) | 377.9
C-H: C#Cc1ncc(N([CH2])CC#N)nc1C + [H] (hydrogen atom) | 390.0
C-N: C#Cc1nc[c]nc1C + C[N]CC#N | 412.4
C-C: C#Cc1[c]nc(N(C)CC#N)cn1 + [CH3] (methyl radical) | 427.2
C-H: C#Cc1n[c]c(N(C)CC#N)nc1C + [H] (hydrogen atom) | 439.1
C-C: C#Cc1ncc(N([CH2])C)nc1C + [C]#N | 453.4
C-H: [C]#Cc1ncc(N(C)CC#N)nc1C + [H] (hydrogen atom) | 542.7
C-C: [C]#C + Cc1[c]ncc(N(C)CC#N)n1 | 566.0

C#Cc1nccc(NCN2CCCC2)n1:

C-N: C#Cc1nccc(N[CH2])n1 + C1CC[N]C1 | 304.2
C-N: C#Cc1nccc([NH])n1 + [CH2]N1CCCC1 | 330.6
C-H: C#Cc1nccc(NCN2[CH]CCC2)n1 + [H] (hydrogen atom) | 383.2
C-H: C#Cc1nccc(N[CH]N2CCCC2)n1 + [H] (hydrogen atom) | 383.6
C-H: C#Cc1nccc(NCN2C[CH]CC2)n1 + [H] (hydrogen atom) | 408.4
N-H: C#Cc1nccc([N]CN2CCCC2)n1 + [H] (hydrogen atom) | 412.1
C-N: C#Cc1n[c]ccn1 + [NH]CN1CCCC1 | 443.5
C-H: C#Cc1n[c]cc(NCN2CCCC2)n1 + [H] (hydrogen atom) | 448.9
C-H: C#Cc1nc[c]c(NCN2CCCC2)n1 + [H] (hydrogen atom) | 479.6
C-C: [C]#C + [c]1nccc(NCN2CCCC2)n1 | 554.6
C-H: [C]#Cc1nccc(NCN2CCCC2)n1 + [H] (hydrogen atom) | 558.8

C#Cc1nccn1CO:

C-N: C#CC1=NC=C[N]1 + [CH2]O | 331.3
C-O: C#Cc1nccn1[CH2] + [OH] (hydroxyl radical) | 381.1
C-H: C#Cc1nccn1[CH]O + [H] (hydrogen atom) | 396.9
O-H: C#Cc1nccn1C[O] + [H] (hydrogen atom) | 448.4
C-H: C#Cc1n[c]cn1CO + [H] (hydrogen atom) | 491.6
C-H: C#Cc1nc[c]n1CO + [H] (hydrogen atom) | 503.2
C-H: [C]#Cc1nccn1CO + [H] (hydrogen atom) | 521.5
C-C: [C]#C + OCn1[c]ncc1 | 602.0